## Geometry, calculated (isolated molecules, Å, at the energy minimum)

### C=C/C(=N\OC(C)C)O/N=C(/c1nc(Br)nc(O)c1O)C(F)(F)F, C12H12BrF3N4O4

Rotational constants (GHz): 0.308, 0.101, 0.078

36
C12H12BrF3N4O4
C -3.2019 -1.0600 0.5239
N 2.0932 2.6662 -3.8193
H -0.0987 0.4111 -0.9046
F 3.7809 -0.8457 1.1633
C 0.9671 1.3545 -2.1525
O 1.2975 -0.7360 1.3597
F 4.4785 -0.5258 -0.8337
H -4.2412 0.6307 -0.2865
H -5.2440 -1.6808 0.3648
C 2.3637 0.3529 -0.3255
O -0.1588 2.3399 -3.9665
N -0.9448 -0.9069 0.9394
C -4.4024 -1.8178 1.0412
H -2.5484 0.9495 0.0937
H -4.1851 -2.8809 1.1180
C 3.7771 0.0192 0.1535
C 0.9948 2.1370 -3.3314
C 1.0787 -1.9124 3.8128
C 3.2138 2.4198 -3.1340
H -3.7406 0.8232 1.4005
C -0.0104 -1.7360 3.0586
Br 4.7818 3.1947 -3.8348
H -4.6871 -1.4457 2.0247
F 4.3948 1.1205 0.5671
H 0.0456 2.8837 -4.7372
C -3.4437 0.4306 0.4281
C 2.2093 1.1626 -1.5485
H -0.9879 -2.0529 3.3857
N 1.2536 0.0092 0.2142
H 0.9986 -2.3818 4.7815
H -2.8886 -1.4551 -0.4446
O -0.2169 0.8843 -1.7545
H 2.0572 -1.5981 3.4813
O -2.1504 -1.3499 1.4660
N 3.3413 1.7096 -2.0494
C 0.0239 -1.1137 1.7450

### CCc1cc(OCC(=O)NC)ccc1C(F)F, C12H15F2NO2

Rotational constants (GHz): 0.770, 0.244, 0.229

32
C12H15F2NO2
C -1.9105 -1.9529 1.5792
H -1.1894 0.2786 0.4847
H -0.6136 4.3372 0.0759
C -2.3162 -1.9238 0.1116
H -2.8303 -0.9831 -0.0806
C -0.2188 -2.6711 3.1811
H 1.3577 2.8520 0.4215
H -0.1350 3.6406 -1.4744
H 0.6503 -2.2379 -2.4577
N -0.7622 -2.6049 1.8417
O -2.6264 -1.4462 2.4263
H -3.0113 -2.7419 -0.0647
H 2.1298 2.9646 -1.7614
F 3.4799 1.9472 -0.7261
C 1.5011 0.9010 -1.4623
H 0.3838 -1.7931 3.4134
C -0.5260 3.4074 -0.4840
C -0.3755 -1.0904 -0.9728
C 0.6235 -1.3009 -1.9209
H 0.3964 -3.5613 3.2750
C 1.5537 -0.3061 -2.1589
F 3.1947 1.7244 -2.8783
H -1.5241 2.9916 -0.6152
C 0.5046 1.1148 -0.5089
O -1.2431 -2.1309 -0.7890
C 0.3762 2.4130 0.2474
H -0.0441 2.2024 1.2311
C -0.4334 0.1075 -0.2692
H 2.3274 -0.4594 -2.8963
H -1.0412 -2.7220 3.8880
C 2.5351 1.9554 -1.7145
H -0.2129 -2.9119 1.0587

### C=C(C)CC(=S)S(C)(=O)=O, C6H10O2S2

Rotational constants (GHz): 1.309, 0.899, 0.671

20
C6H10O2S2
H 1.4342 1.5509 -0.7253
C -1.6218 1.2882 -1.5372
O 1.0461 -1.1848 -1.1151
H -0.9052 1.5603 1.5479
H 1.1308 -3.6941 0.1865
C -0.8949 0.7936 0.7726
H -1.8428 0.2540 0.7861
H 0.5723 2.7009 -1.7481
S 0.2633 -1.5934 0.0137
H 0.6254 -3.0995 1.7945
C 0.1940 -0.1788 1.1359
H 0.6777 2.9660 -0.0004
H 2.1635 -2.5268 1.0670
C -0.6977 1.4273 -0.5874
O -1.0881 -2.0393 -0.1617
S 1.2378 -0.0304 2.3539
H -2.5086 0.6915 -1.3771
H -1.4987 1.7575 -2.5033
C 0.5653 2.2088 -0.7786
C 1.1474 -2.8519 0.8758

### N#Cc1c(/C=N\O)cnnc1C(F)(F)F, C7H3F3N4O

Rotational constants (GHz): 1.162, 0.410, 0.322

18
C7H3F3N4O
C -0.3144 1.5064 0.4923
C -0.4447 2.9460 0.0300
F -0.8567 3.7457 0.9919
O -0.1282 -3.5420 0.4222
N 0.7225 1.0011 -2.8690
C -0.1396 -0.9547 1.4404
F 0.7342 3.3935 -0.4138
H -0.1516 -4.4965 0.3156
C 0.1979 -0.7917 0.0848
N -0.6238 1.2734 1.7542
C 0.6619 -1.8575 -0.8124
H 1.1666 -1.5512 -1.7194
N 0.5451 -3.1299 -0.7149
C 0.4437 0.8083 -1.7623
C 0.1125 0.5113 -0.3993
F -1.3118 3.0251 -0.9841
N -0.5266 0.0345 2.2352
H -0.0868 -1.9217 1.9087

### CS(=O)(=O)C1(C#Cc2cnoc2)CCCC1, C11H13NO3S

Rotational constants (GHz): 0.872, 0.253, 0.220

29
C11H13NO3S
C 0.0340 2.9225 3.0383
O -0.6328 3.9267 3.6136
H -1.0453 -2.7530 0.9656
H 1.3723 -0.1433 -3.7676
H -1.7525 -0.8156 -0.9547
C -0.5471 -0.5733 -2.7889
C -0.8018 -1.1208 -1.3858
H 1.2373 -1.7518 -3.0483
H 2.4659 -0.5746 -1.3169
O 2.1659 -1.3654 1.2556
H -0.8383 0.4778 -2.8403
H 0.9676 2.6388 3.4900
H 1.5514 0.9016 -1.5915
O 1.3799 -3.0186 -0.4168
S 1.1070 -1.9188 0.4650
C -0.2909 1.4005 1.0792
H -1.1032 -1.1166 -3.5503
C -0.6461 2.4546 1.9567
C 1.4864 -0.1850 -1.5874
C 0.3942 -0.5930 -0.5470
H -0.7600 -2.2100 -1.4171
C 0.0207 0.5000 0.3361
H -0.4847 -1.5266 2.1549
C 0.9660 -0.7027 -2.9274
H 0.2004 -3.1784 2.1710
C -1.8058 3.2854 1.9308
N -1.8084 4.1564 2.9009
C -0.2070 -2.3843 1.5497
H -2.6252 3.2675 1.2325